Computed bond strengths of Sc1ccc(Br)cn1 (isolated molecules, 298.15 K, from a machine-learned potential, ±1.9 kJ/mol):

| bond | radicals formed | bond dissociation enthalpy (kJ/mol) |
| --- | --- | --- |
| C-Br | Sc1cc[c]cn1 + [Br] (bromine atom) | 344.2 |
| C-S | [SH] (sulfanyl radical) + Brc1cc[c]nc1 | 357.1 |
| S-H | [S]c1ccc(Br)cn1 + [H] (hydrogen atom) | 359.3 |
| C-H | Sc1ccc(Br)[c]n1 + [H] (hydrogen atom) | 456.5 |
| C-H | Sc1[c]cc(Br)cn1 + [H] (hydrogen atom) | 474.8 |
| C-H | Sc1c[c]c(Br)cn1 + [H] (hydrogen atom) | 475.5 |